Conformers, computed (isolated molecules, atoms numbered as in the SMILES, hydrogens last, from a machine-learned potential, ±0.4 kJ/mol):

CCC(=O)C(=O)F

conformer: shape, relative energy (kJ/mol)
1: C1-C2-C3-O4 0°; C2-C3-C5-O6 0°, 0.0
2: C1-C2-C3-O4 104°; C2-C3-C5-O6 -6°, 4.1
3: C1-C2-C3-O4 0°; C2-C3-C5-O6 -179°, 6.3
4: C1-C2-C3-O4 -112°; C2-C3-C5-O6 -155°, 10.7

CC(C)(C)C[SiH2]Cc1ccccc1

1: C1-C2-C5-Si6 59°; C2-C5-Si6-C7 -119°; C5-Si6-C7-C8 58°; Si6-C7-C8-C9 77°, 0.0
2: C1-C2-C5-Si6 -59°; C2-C5-Si6-C7 -176°; C5-Si6-C7-C8 -60°; Si6-C7-C8-C9 95°, 0.8
3: C1-C2-C5-Si6 57°; C2-C5-Si6-C7 177°; C5-Si6-C7-C8 53°; Si6-C7-C8-C9 -98°, 0.8
4: C1-C2-C5-Si6 51°; C2-C5-Si6-C7 -87°; C5-Si6-C7-C8 -52°; Si6-C7-C8-C9 103°, 0.9
5: C1-C2-C5-Si6 180°; C2-C5-Si6-C7 180°; C5-Si6-C7-C8 -180°; Si6-C7-C8-C9 -89°, 3.4

NCC(O)(O)Cc1ccco1

1: H12-N1-C2-C3 -74°; N1-C2-C3-O4 -52°; C2-C3-O4-H16 39°; C2-C3-O5-H17 -175°; C2-C3-C6-C7 -175°; hydrogen bond O4-H···N1 2.13 Å, 0.0
2: H12-N1-C2-C3 75°; N1-C2-C3-O4 -69°; C2-C3-O4-H16 160°; C2-C3-O5-H17 -35°; C2-C3-C6-C7 -61°; hydrogen bond O5-H···N1 2.09 Å, 3.5
3: H12-N1-C2-C3 -177°; N1-C2-C3-O4 180°; C2-C3-O4-H16 68°; C2-C3-O5-H17 162°; C2-C3-C6-C7 -179°, 8.4
4: H12-N1-C2-C3 -180°; N1-C2-C3-O4 -176°; C2-C3-O4-H16 -165°; C2-C3-O5-H17 -75°; C2-C3-C6-C7 -177°, 9.2
5: H12-N1-C2-C3 58°; N1-C2-C3-O4 -57°; C2-C3-O4-H16 -159°; C2-C3-O5-H17 174°; C2-C3-C6-C7 -176°, 10.5

CNS(=O)(=O)c1c(/C=N/O)nnn1C(C)=O

1: C1-N2-S3-O4 -47°; N2-S3-C6-C7 -120°; C6-C7-C8-N9 178°; C8-N9-O10-H22 -179°; N12-N13-C14-C15 -17°; hydrogen bond N2-H···O16 2.09 Å, 0.0
2: C1-N2-S3-O4 -179°; N2-S3-C6-C7 24°; C6-C7-C8-N9 9°; C8-N9-O10-H22 -174°; N12-N13-C14-C15 -30°; hydrogen bond N2-H···N9 2.06 Å, 11.1
3: C1-N2-S3-O4 179°; N2-S3-C6-C7 124°; C6-C7-C8-N9 48°; C8-N9-O10-H22 178°; N12-N13-C14-C15 11°; hydrogen bond N2-H···O16 2.03 Å, 15.5

CNS(=O)(=O)c1c(/C=N\O)nnn1C(C)=O

1: C1-N2-S3-O4 -180°; N2-S3-C6-C7 -117°; C6-C7-C8-N9 134°; C8-N9-O10-H22 180°; N12-N13-C14-C15 -20°; hydrogen bond N2-H···O16 2.13 Å, 0.0
2: C1-N2-S3-O4 -180°; N2-S3-C6-C7 -118°; C6-C7-C8-N9 150°; C8-N9-O10-H22 -179°; N12-N13-C14-C15 -20°; hydrogen bond N2-H···O16 2.11 Å, 0.3
3: C1-N2-S3-O4 179°; N2-S3-C6-C7 123°; C6-C7-C8-N9 -65°; C8-N9-O10-H22 -179°; N12-N13-C14-C15 18°; hydrogen bond N2-H···O16 2.11 Å, 0.8
4: C1-N2-S3-O4 -180°; N2-S3-C6-C7 126°; C6-C7-C8-N9 60°; C8-N9-O10-H22 -176°; N12-N13-C14-C15 10°; hydrogen bond N2-H···O16 2.05 Å, 4.5

CC(C)(C)CNC(=O)[C@@H](N)Br

1: C1-C2-C5-N6 60°; C2-C5-N6-C7 104°; C5-N6-C7-O8 -8°; N6-C7-C9-N10 155°; C7-C9-N10-H25 39°, 0.0
2: C1-C2-C5-N6 60°; C2-C5-N6-C7 102°; C5-N6-C7-O8 -2°; N6-C7-C9-N10 11°; C7-C9-N10-H25 75°, 10.0
3: C1-C2-C5-N6 -60°; C2-C5-N6-C7 -99°; C5-N6-C7-O8 -2°; N6-C7-C9-N10 12°; C7-C9-N10-H25 74°, 10.4
4: C1-C2-C5-N6 -179°; C2-C5-N6-C7 138°; C5-N6-C7-O8 -175°; N6-C7-C9-N10 155°; C7-C9-N10-H25 39°, 11.8